Bonds broken and formed, computed (isolated molecules, 298.15 K, bond dissociation enthalpies in kcal/mol, from a machine-learned potential, ±0.5 kcal/mol)

CSCNC(=O)CBr + hydrogen, [H][H] → O=C(CBr)NCS + methane, C
Broken: S-C in CSCNC(=O)CBr 75.4, H-H in hydrogen, [H][H] 104.1
Formed: S-H in O=C(CBr)NCS 88.5, C-H in methane, C 104.7
ΔH = 179.5 - 193.2 = -13.7 kcal/mol

CSCNC(=O)CC#N + hydrogen, [H][H] → CSCN + N#CCC=O
Broken: N-C in CSCNC(=O)CC#N 100.5, H-H in hydrogen, [H][H] 104.1
Formed: N-H in CSCN 100.6, C-H in N#CCC=O 90.8
ΔH = 204.6 - 191.4 = 13.2 kcal/mol

CSCNC(=O)CC=O + chlorine, ClCl → O=CCl + CSCNC(=O)CCl
Broken: C-C in CSCNC(=O)CC=O 79.8, Cl-Cl in chlorine, ClCl 57.8
Formed: C-Cl in O=CCl 82.9, C-Cl in CSCNC(=O)CCl 79.9
ΔH = 137.6 - 162.8 = -25.2 kcal/mol

CSCNC(C)=O + ammonia, N → CSCNN + acetaldehyde, CC=O
Broken: N-C in CSCNC(C)=O 96.4, N-H in ammonia, N 107.2
Formed: N-N in CSCNN 66.4, C-H in acetaldehyde, CC=O 89.1
ΔH = 203.6 - 155.5 = 48.1 kcal/mol